Electron affinities of radicals, calculated (gas phase, 298.15 K, ±0.6 kcal/mol):

| radical | anion | electron affinity (kcal/mol) |
| --- | --- | --- |
| CCC[N]C(=O)C(N)[N+](=O)[O-] | CCC[N-]C(=O)C(N)[N+](=O)[O-] | 77.7 |
| [CH2]S(=O)(=O)CNc1cccc(F)c1 | [CH2-]S(=O)(=O)CNc1cccc(F)c1 | 60.2 |
| CS(=O)(=O)[CH]Nc1cccc(F)c1 | CS(=O)(=O)[CH-]Nc1cccc(F)c1 | 45.6 |
| CS(=O)(=O)C[N]c1cccc(F)c1 | CS(=O)(=O)C[N-]c1cccc(F)c1 | 59.3 |
| [CH2]S(=O)(=O)c1ncc(C(=O)O)c(C(=O)OC)n1 | [CH2-]S(=O)(=O)c1ncc(C(=O)O)c(C(=O)OC)n1 | 65.3 |
| COC(=O)c1nc(S(C)(=O)=O)ncc1C([O])=O | COC(=O)c1nc(S(C)(=O)=O)ncc1C(=O)[O-] | 108.7 |
| [C]#CCCC(=N)O | [C-]#CCCC(=N)O | 83.5 |
| C#CCCC(=N)[O] | C#CCCC(=N)[O-] | 69.8 |
| N#C[C]1CN([N+](=O)[O-])CCO1 | N#C[C-]1CN([N+](=O)[O-])CCO1 | 46.8 |